A molecule relaxed and distorted, computed positions (Å). Atoms in the order of the SMILES, hydrogens last

# C#CC[C@](O)(C#N)CC(=O)O

Relaxed:
{"atoms": ["C", "C", "C", "C", "O", "C", "N", "C", "C", "O", "O", "H", "H", "H", "H", "H", "H", "H"],
 "positions": [[0.975, 2.88, -1.131], [0.584, 1.782, -1.431], [0.105, 0.443, -1.757], [-0.467, -0.307, -0.549], [-0.855, -1.565, -1.039], [-1.644, 0.432, -0.022], [-2.553, 1.005, 0.402], [0.58, -0.429, 0.562], [0.092, -1.257, 1.718], [-0.813, -2.055, 1.666], [0.798, -1.032, 2.83], [1.314, 3.854, -0.879], [0.916, -0.169, -2.153], [-0.672, 0.491, -2.518], [-1.146, -2.082, -0.276], [1.46, -0.926, 0.147], [0.888, 0.553, 0.916], [0.441, -1.616, 3.512]]}

1.015 eV higher:
{"atoms": ["C", "C", "C", "C", "O", "C", "N", "C", "C", "O", "O", "H", "H", "H", "H", "H", "H", "H"],
 "positions": [[0.904, 2.851, -1.11], [0.59, 1.748, -1.437], [0.132, 0.44, -1.676], [-0.443, -0.272, -0.564], [-0.893, -1.617, -1.077], [-1.676, 0.404, -0.059], [-2.558, 1.036, 0.401], [0.598, -0.388, 0.589], [0.094, -1.262, 1.69], [-0.797, -2.073, 1.695], [0.833, -1.063, 2.845], [1.296, 3.934, -0.902], [0.918, -0.163, -2.137], [-0.687, 0.416, -2.471], [-1.173, -2.115, -0.303], [1.535, -0.908, 0.265], [0.871, 0.507, 0.897], [0.45, -1.585, 3.539]]}